Conformers (calculated, gas phase, atoms numbered as in the SMILES, hydrogens last, ±0.1 kcal/mol)

C#CCC=C=C[SiH3]

conformer	shape	ΔE (kcal/mol)
1	C2-C3-C4-C5 -122°	0.00
2	C2-C3-C4-C5 123°	0.01

15
C#CCC=C=C[SiH3] conformer 1, 0.00 kcal/mol
C -0.6792 0.6258 -3.4436
C -0.8617 0.9567 -2.2997
C -1.0526 1.3589 -0.9055
C 0.2238 1.2332 -0.1069
C 0.3216 0.4933 0.9668
C 0.4196 -0.2993 2.0046
Si 0.9241 -2.0758 1.7981
H -0.5232 0.3308 -4.4510
H -1.8300 0.7465 -0.4501
H -1.4002 2.3934 -0.8824
H 1.0878 1.7858 -0.4548
H 0.1983 0.1052 2.9880
H -0.1372 -2.9676 2.3065
H 1.1529 -2.3346 0.3666
H 2.1559 -2.3523 2.5633

15
C#CCC=C=C[SiH3] conformer 2, 0.01 kcal/mol
C 0.3076 -4.0116 0.0148
C 0.2491 -2.8822 -0.4006
C 0.1549 -1.5068 -0.8909
C -0.6948 -0.6419 0.0105
C -0.2540 0.4573 0.5648
C 0.1872 1.5812 1.0716
Si -0.0010 3.1838 0.1517
H 0.3679 -5.0069 0.3778
H 1.1528 -1.0785 -0.9741
H -0.2761 -1.5209 -1.8938
H -1.7081 -0.9694 0.2070
H 0.6651 1.5528 2.0464
H 1.3230 3.7767 -0.1217
H -0.6983 2.9158 -1.1181
H -0.7754 4.1505 0.9545

C#CCC=C=C[Si](C)(C)C

conformer	shape	ΔE (kcal/mol)
1	C2-C3-C4-C5 -116°; C5-C6-Si7-C8 -121°	0.00
2	C2-C3-C4-C5 -112°; C5-C6-Si7-C8 -117°	0.02
3	C2-C3-C4-C5 -123°; C5-C6-Si7-C8 -118°	0.30
4	C2-C3-C4-C5 121°; C5-C6-Si7-C8 -179°	1.05

C#CCC=C=Cc1ccc(C)cc1

conformer	shape	ΔE (kcal/mol)
1	C2-C3-C4-C5 -121°; C5-C6-C7-C8 -2°	0.00
2	C2-C3-C4-C5 124°; C5-C6-C7-C8 4°	0.03
3	C2-C3-C4-C5 124°; C5-C6-C7-C8 -180°	0.19
4	C2-C3-C4-C5 126°; C5-C6-C7-C8 -178°	0.20
5	C2-C3-C4-C5 -120°; C5-C6-C7-C8 -179°	0.20

C#CCC=C=Cc1ccc(N)cc1

conformer	shape	ΔE (kcal/mol)
1	C2-C3-C4-C5 -122°; C5-C6-C7-C8 178°; C9-C10-N11-H21 -156°	0.00
2	C2-C3-C4-C5 -122°; C5-C6-C7-C8 -179°; C9-C10-N11-H21 156°	0.21
3	C2-C3-C4-C5 -123°; C5-C6-C7-C8 180°; C9-C10-N11-H21 -157°	0.22

C(=CC1CC1)=CC1CC1

conformer	shape	ΔE (kcal/mol)
1	C1-C2-C3-C4 -81°; C1-C6-C7-C8 -143°	0.00
2	C1-C2-C3-C4 9°; C1-C6-C7-C8 -12°	0.10
3	C1-C2-C3-C4 -85°; C1-C6-C7-C8 -13°	0.11

C(=CC1CCC1)=CC1CCC1

conformer	shape	ΔE (kcal/mol)
1	C1-C2-C3-C4 -108°; C1-C7-C8-C9 -108°	0.00
2	C1-C2-C3-C4 12°; C1-C7-C8-C9 -7°	0.51
3	C1-C2-C3-C4 3°; C1-C7-C8-C9 -103°	0.76
4	C1-C2-C3-C4 -129°; C1-C7-C8-C9 -103°	1.88